# Geometry, computed (gas phase, Å, at the energy minimum)

## O=C(/C=C/Oc1ccccc1)OCCCO, C12H14O4

30
C12H14O4
O 1.037 2.657 1.420
C 0.495 1.660 1.007
C 1.117 0.585 0.230
C 2.416 0.699 -0.074
O 3.165 -0.176 -0.772
C 2.522 -1.324 -1.224
C 1.954 -1.323 -2.488
C 1.348 -2.486 -2.952
C 1.317 -3.626 -2.155
C 1.895 -3.606 -0.889
C 2.504 -2.449 -0.415
O -0.815 1.397 1.221
C -1.522 2.404 1.973
C -2.955 1.951 2.133
C -3.681 1.739 0.814
O -3.306 0.540 0.160
H 0.515 -0.260 -0.068
H 2.991 1.557 0.242
H 1.990 -0.425 -3.087
H 0.901 -2.500 -3.935
H 0.847 -4.527 -2.519
H 1.873 -4.491 -0.270
H 2.959 -2.409 0.564
H -1.024 2.536 2.932
H -1.460 3.347 1.429
H -2.996 1.029 2.715
H -3.473 2.724 2.705
H -4.752 1.659 0.990
H -3.517 2.604 0.161
H -2.346 0.513 0.153

Rotational constants (GHz): 0.811, 0.250, 0.208

## O=C(/C=C/Oc1ccccc1)OCF, C10H9FO3

23
C10H9FO3
O 0.068 3.426 1.084
C -0.300 2.550 0.346
C 0.038 1.130 0.424
C 0.870 0.741 1.399
O 1.304 -0.508 1.644
C 0.862 -1.509 0.784
C 1.516 -1.709 -0.422
C 1.090 -2.740 -1.251
C 0.029 -3.555 -0.870
C -0.610 -3.340 0.347
C -0.196 -2.309 1.183
O -1.134 2.774 -0.718
C -1.480 4.109 -0.935
F -0.505 4.715 -1.678
H -0.383 0.454 -0.302
H 1.275 1.451 2.106
H 2.339 -1.065 -0.697
H 1.591 -2.908 -2.194
H -0.297 -4.356 -1.517
H -1.432 -3.974 0.647
H -0.676 -2.122 2.133
H -2.395 4.099 -1.518
H -1.571 4.646 0.004

Rotational constants (GHz): 1.472, 0.290, 0.268

## O=C(/C=C\Oc1ccccc1)OCF, C10H9FO3

23
C10H9FO3
O 1.013 2.516 -0.132
C 1.169 2.246 1.026
C 0.727 1.043 1.732
C 0.036 0.045 1.165
O -0.384 0.065 -0.109
C -0.839 -1.121 -0.652
C -0.258 -2.346 -0.352
C -0.754 -3.493 -0.965
C -1.801 -3.412 -1.873
C -2.357 -2.172 -2.175
C -1.879 -1.020 -1.566
O 1.815 3.078 1.910
C 2.354 4.237 1.351
F 3.601 3.964 0.858
H 0.974 0.955 2.777
H -0.251 -0.826 1.742
H 0.582 -2.405 0.325
H -0.306 -4.450 -0.737
H -2.178 -4.306 -2.347
H -3.167 -2.099 -2.886
H -2.293 -0.047 -1.784
H 1.739 4.595 0.531
H 2.456 4.952 2.159

Rotational constants (GHz): 2.468, 0.238, 0.232

## O=C(/C=C/Oc1ccccc1)OC[SiH3], C10H12O3Si

26
C10H12O3Si
O 1.780 1.757 0.095
C 1.181 1.462 -0.911
C 0.228 0.357 -1.059
C -0.010 -0.421 -0.001
O -0.830 -1.489 -0.088
C -1.274 -2.056 1.089
C -1.542 -1.302 2.223
C -2.019 -1.946 3.362
C -2.236 -3.317 3.360
C -1.977 -4.054 2.207
C -1.493 -3.427 1.067
O 1.310 2.136 -2.074
C 2.229 3.244 -2.030
Si 2.232 4.035 -3.735
H -0.252 0.194 -2.010
H 0.475 -0.247 0.952
H -1.402 -0.231 2.217
H -2.229 -1.364 4.248
H -2.609 -3.809 4.246
H -2.146 -5.121 2.196
H -1.280 -3.979 0.164
H 1.917 3.946 -1.255
H 3.220 2.885 -1.746
H 0.885 4.535 -4.061
H 2.655 3.048 -4.744
H 3.185 5.161 -3.713

Rotational constants (GHz): 2.787, 0.169, 0.163

## O=C(/C=C\Oc1ccccc1)OCc1cccs1, C14H12O3S

30
C14H12O3S
O -1.124 -0.464 1.193
C -0.488 -1.461 0.959
C 0.944 -1.538 0.646
C 1.768 -0.485 0.580
O 1.391 0.775 0.863
C 2.232 1.794 0.469
C 2.941 1.754 -0.723
C 3.745 2.838 -1.066
C 3.823 3.949 -0.237
C 3.088 3.979 0.946
C 2.291 2.902 1.305
O -1.023 -2.705 0.951
C -2.444 -2.752 1.182
C -3.218 -2.508 -0.067
C -3.688 -1.315 -0.546
C -4.363 -1.449 -1.789
C -4.388 -2.742 -2.231
S -3.596 -3.795 -1.143
H 1.360 -2.513 0.450
H 2.813 -0.615 0.324
H 2.850 0.906 -1.387
H 4.298 2.814 -1.994
H 4.444 4.789 -0.511
H 3.138 4.843 1.593
H 1.713 2.900 2.218
H -2.707 -2.011 1.932
H -2.623 -3.751 1.572
H -3.534 -0.383 -0.024
H -4.808 -0.629 -2.329
H -4.832 -3.128 -3.133

Rotational constants (GHz): 0.975, 0.134, 0.129

## O=C(/C=C\S)OC[C@@H]1CO1, C6H8O3S

18
C6H8O3S
O 1.171 -0.818 -0.530
C 1.063 0.309 -0.086
C 2.092 1.071 0.619
C 3.341 0.632 0.864
S 4.096 -0.870 0.459
O -0.068 1.027 -0.196
C -1.149 0.375 -0.880
C -1.866 -0.581 0.017
C -3.303 -0.788 -0.147
O -2.797 0.006 0.927
H 1.809 2.056 0.957
H 4.014 1.293 1.395
H 3.019 -1.401 -0.142
H -1.819 1.178 -1.172
H -0.762 -0.140 -1.757
H -1.269 -1.380 0.439
H -3.738 -1.734 0.145
H -3.833 -0.235 -0.912

Rotational constants (GHz): 3.445, 0.451, 0.431